**Electron affinities of radicals (computed, gas phase, 298.15 K, machine-learned potential, ±0.5 kcal/mol)**

radical: anion; electron affinity (kcal/mol)
- N=C([O])COc1ccccc1: N=C([O-])COc1ccccc1; 75.8